## Conformers, computed (gas phase, atoms numbered as in the SMILES, hydrogens last, ±0.004 eV)

### O=C(OC[N+](=O)[O-])c1cccc(C(F)(F)F)c1

conformer: shape, relative energy (eV)
1: O1-C2-O3-C4 5°; C2-O3-C4-N5 79°; O3-C4-N5-O6 177°; O1-C2-C8-C9 1°; C11-C12-C13-F14 92°, 0.000
2: O1-C2-O3-C4 4°; C2-O3-C4-N5 79°; O3-C4-N5-O6 177°; O1-C2-C8-C9 2°; C11-C12-C13-F14 150°, 0.001
3: O1-C2-O3-C4 -5°; C2-O3-C4-N5 -79°; O3-C4-N5-O6 3°; O1-C2-C8-C9 178°; C11-C12-C13-F14 40°, 0.008
4: O1-C2-O3-C4 5°; C2-O3-C4-N5 80°; O3-C4-N5-O6 176°; O1-C2-C8-C9 -179°; C11-C12-C13-F14 151°, 0.008

### CC(=O)Oc1ccnc(F)c1

1: C1-C2-O4-C5 -177°; C2-O4-C5-C6 50°, 0.000
2: C1-C2-O4-C5 1°; C2-O4-C5-C6 91°, 0.206

### C=CNC(=S)Nc1ccccc1

1: C1-C2-N3-C4 176°; C2-N3-C4-S5 -3°; N3-C4-N6-C7 -6°; C4-N6-C7-C8 -52°, 0.000
2: C1-C2-N3-C4 -178°; C2-N3-C4-S5 156°; N3-C4-N6-C7 -42°; C4-N6-C7-C8 164°, 0.111
3: C1-C2-N3-C4 168°; C2-N3-C4-S5 168°; N3-C4-N6-C7 179°; C4-N6-C7-C8 136°, 0.139
4: C1-C2-N3-C4 177°; C2-N3-C4-S5 -2°; N3-C4-N6-C7 -180°; C4-N6-C7-C8 -51°, 0.149
5: C1-C2-N3-C4 -22°; C2-N3-C4-S5 170°; N3-C4-N6-C7 -178°; C4-N6-C7-C8 145°, 0.173

### C(=C/N1CCC[C@@H]2CC[C@@H]21)/c1cccc2cnncc12

1: C1-C2-N3-C4 165°; C2-C1-C11-C12 55°, 0.000
2: C1-C2-N3-C4 42°; C2-C1-C11-C12 -132°, 0.035
3: C1-C2-N3-C4 38°; C2-C1-C11-C12 -135°, 0.066
4: C1-C2-N3-C4 -159°; C2-C1-C11-C12 -134°, 0.070
5: C1-C2-N3-C4 -160°; C2-C1-C11-C12 46°, 0.074

### C(=C/N1CCC[C@@H]2CC[C@H]21)/c1cccc2cnncc12

1: C1-C2-N3-C4 -43°; C2-C1-C11-C12 133°, 0.000
2: C1-C2-N3-C4 142°; C2-C1-C11-C12 130°, 0.021
3: C1-C2-N3-C4 139°; C2-C1-C11-C12 -52°, 0.044
4: C1-C2-N3-C4 -2°; C2-C1-C11-C12 -124°, 0.075
5: C1-C2-N3-C4 -22°; C2-C1-C11-C12 -91°, 0.085

### C(=C\N1CCC[C@@H]2CC[C@H]21)/c1cccc2cnncc12

1: C1-C2-N3-C4 140°; C2-C1-C11-C12 -32°, 0.000
2: C1-C2-N3-C4 144°; C2-C1-C11-C12 33°, 0.026
3: C1-C2-N3-C4 140°; C2-C1-C11-C12 141°, 0.057
4: C1-C2-N3-C4 -15°; C2-C1-C11-C12 138°, 0.062
5: C1-C2-N3-C4 159°; C2-C1-C11-C12 31°, 0.119